## Bond strengths (calculated, isolated molecules, 298.15 K, ±0.4 kcal/mol)

### FC(F)C=CCS

bond: radicals formed | bond dissociation enthalpy (kcal/mol)
- C-H: FC(F)[C]=CCS + [H] | 112.9
- C-H: FC(F)C=[C]CS + [H] | 108.5
- C-C: F[CH]F + [CH]=CCS | 105.5
- C-F: [F] + F[CH]C=CCS | 105.2
- C-C: [CH]=CC(F)F + [CH2]S | 96.0
- C-H: F[C](F)C=CCS + [H] | 90.9
- S-H: FC(F)C=CC[S] + [H] | 87.9
- C-H: FC(F)C=C[CH]S + [H] | 82.8
- C-S: [CH2]C=CC(F)F + [SH] | 60.6

### FC=CCC(F)(F)F

- C-F: FC=CC[C](F)F + [F] | 127.8
- C-F: [F] + [CH]=CCC(F)(F)F | 124.4
- C-H: FC=[C]CC(F)(F)F + [H] | 113.9
- C-H: F[C]=CCC(F)(F)F + [H] | 113.8
- C-C: [CH]=CF + [CH2]C(F)(F)F | 107.1
- C-H: FC=C[CH]C(F)(F)F + [H] | 89.2
- C-C: [CH2]C=CF + F[C](F)F | 86.0

### FCC=CCBr

- C-H: FC[C]=CCBr + [H] | 110.9
- C-H: FCC=[C]CBr + [H] | 108.3
- C-C: [CH2]F + [CH]=CCBr | 102.7
- C-C: [CH]=CCF + [CH2]Br | 101.3
- C-F: [F] + [CH2]C=CCBr | 95.9
- C-H: FCC=C[CH]Br + [H] | 85.3
- C-H: F[CH]C=CCBr + [H] | 83.3
- C-Br: [CH2]C=CCF + [Br] | 56.0

### N#CC=CCC#N

- C-C: [C]#N + [CH]=CCC#N | 132.0
- C-H: N#CC=[C]CC#N + [H] | 112.4
- C-H: N#C[C]=CCC#N + [H] | 108.6
- C-C: [CH2]C=CC#N + [C]#N | 101.4
- C-C: [CH]=CC#N + [CH2]C#N | 95.5
- C-H: N#C[CH]C=CC#N + [H] | 80.4